## Geometry and vibrations (calculated, gas phase, Å, at the energy minimum)

### c1nncn1CCC[C@H]1CC[C@H]2CCCCN[C@H]12, C14H24N4

Vibrational wavenumbers, cm⁻¹: 16, 24, 56, 67, 81, 92, 130, 143, 167, 213, 262, 279, 300, 312, 332, 351, 380, 407, 452, 478, 496, 530, 584, 630, 651, 662, 690, 742, 778, 802, 824, 834, 845, 849, 861, 891, 893, 914, 930, 957, 963, 994, 1006, 1011, 1036, 1038, 1045, 1062, 1090, 1098, 1100, 1110, 1132, 1150, 1156, 1163, 1185, 1196, 1215, 1223, 1236, 1239, 1256, 1264, 1275, 1285, 1298, 1308, 1314, 1320, 1343, 1349, 1354, 1371, 1374, 1382, 1391, 1393, 1399, 1402, 1406, 1407, 1422, 1431, 1483, 1484, 1486, 1490, 1492, 1494, 1497, 1500, 1506, 1514, 1519, 1570, 2979, 2994, 2995, 3006, 3008, 3019, 3027, 3031, 3032, 3044, 3047, 3055, 3057, 3059, 3061, 3072, 3077, 3084, 3096, 3104, 3112, 3264, 3276, 3509
Zero-point energy: 237.5 kcal/mol
Entropy at 298.15 K (vibrations below 60 cm^-1 counted as 60): 544.3 J/(mol K)
Rotational constants (GHz): 0.631, 0.299, 0.282

42
C14H24N4
C 2.484 2.543 -1.112
N 2.987 2.510 0.095
N 3.338 1.196 0.345
C 3.029 0.509 -0.725
N 2.488 1.308 -1.681
C 1.882 0.894 -2.937
C 0.610 0.075 -2.750
C -0.545 0.832 -2.091
C -0.528 0.974 -0.570
C -1.667 1.885 -0.086
C -2.049 1.392 1.328
C -1.114 0.215 1.623
C -1.691 -0.796 2.598
C -0.851 -2.057 2.795
C -0.837 -2.951 1.555
C 0.225 -2.592 0.508
N 0.452 -1.177 0.229
C -0.724 -0.318 0.234
H 2.109 3.419 -1.612
H 3.159 -0.550 -0.850
H 2.620 0.323 -3.499
H 1.671 1.804 -3.500
H 0.837 -0.823 -2.176
H 0.301 -0.241 -3.749
H -0.609 1.833 -2.534
H -1.481 0.331 -2.357
H 0.421 1.401 -0.235
H -2.519 1.792 -0.763
H -1.367 2.931 -0.097
H -1.960 2.174 2.080
H -3.085 1.050 1.345
H -0.182 0.610 2.048
H -1.841 -0.302 3.561
H -2.684 -1.097 2.249
H -1.266 -2.619 3.632
H 0.171 -1.789 3.080
H -0.670 -3.992 1.841
H -1.829 -2.920 1.098
H 1.187 -3.003 0.820
H -0.036 -3.094 -0.428
H 1.123 -0.799 0.887
H -1.562 -0.880 -0.201

### c1nncn1CCC[C@H]1CC[C@H]2CCCCN[C@@H]12, C14H24N4

Vibrational wavenumbers, cm⁻¹: 22, 26, 45, 50, 68, 95, 148, 163, 177, 245, 268, 280, 294, 331, 350, 379, 401, 418, 471, 504, 512, 571, 577, 648, 673, 675, 691, 738, 774, 818, 821, 823, 847, 849, 872, 881, 886, 926, 949, 955, 974, 977, 999, 1003, 1014, 1018, 1048, 1059, 1062, 1088, 1095, 1097, 1138, 1145, 1164, 1169, 1180, 1207, 1213, 1218, 1232, 1236, 1246, 1259, 1268, 1290, 1302, 1310, 1321, 1324, 1336, 1352, 1363, 1374, 1376, 1381, 1385, 1390, 1398, 1400, 1403, 1411, 1422, 1429, 1480, 1485, 1489, 1491, 1492, 1493, 1497, 1501, 1503, 1511, 1522, 1564, 2920, 2929, 3003, 3014, 3015, 3026, 3028, 3028, 3034, 3048, 3056, 3063, 3067, 3068, 3069, 3074, 3078, 3080, 3091, 3107, 3118, 3262, 3267, 3551
Zero-point energy: 237.8 kcal/mol
Entropy at 298.15 K (vibrations below 60 cm^-1 counted as 60): 541.4 J/(mol K)
Rotational constants (GHz): 0.953, 0.204, 0.186

42
C14H24N4
C 2.574 -3.247 0.507
N 3.181 -4.047 1.344
N 4.290 -3.370 1.812
C 4.293 -2.197 1.233
N 3.233 -2.063 0.390
C 2.831 -0.884 -0.358
C 2.326 0.230 0.553
C 1.163 -0.189 1.447
C -0.089 -0.614 0.693
C -1.291 -0.929 1.582
C -2.458 -1.034 0.592
C -2.029 -0.238 -0.670
C -3.099 0.746 -1.129
C -2.631 1.781 -2.152
C -2.019 3.019 -1.501
C -0.706 2.778 -0.774
N -0.785 1.726 0.236
C -0.660 0.384 -0.325
H 1.674 -3.475 -0.038
H 5.031 -1.429 1.382
H 2.057 -1.197 -1.057
H 3.681 -0.539 -0.946
H 3.155 0.579 1.172
H 2.034 1.068 -0.084
H 1.480 -1.014 2.091
H 0.925 0.632 2.129
H 0.135 -1.522 0.122
H -1.145 -1.833 2.171
H -1.450 -0.100 2.275
H -2.654 -2.076 0.337
H -3.379 -0.630 1.012
H -1.848 -0.943 -1.487
H -3.929 0.166 -1.540
H -3.490 1.272 -0.255
H -1.919 1.329 -2.851
H -3.485 2.103 -2.752
H -2.741 3.428 -0.792
H -1.844 3.784 -2.261
H 0.075 2.546 -1.517
H -0.410 3.702 -0.274
H -0.049 1.878 0.910
H -0.028 0.420 -1.227